Computed conformers (isolated molecules, atoms numbered as in the SMILES, hydrogens last, ±0.1 kcal/mol)

CP(C)COC(=O)CC(F)F

conformer,shape,relative energy (kcal/mol)
1,C1-P2-C4-O5 -51°; P2-C4-O5-C6 101°; C4-O5-C6-O7 1°; O5-C6-C8-C9 141°; C6-C8-C9-F10 -68°,0.00
2,C1-P2-C4-O5 -51°; P2-C4-O5-C6 180°; C4-O5-C6-O7 1°; O5-C6-C8-C9 -149°; C6-C8-C9-F10 71°,0.89
3,C1-P2-C4-O5 50°; P2-C4-O5-C6 166°; C4-O5-C6-O7 2°; O5-C6-C8-C9 35°; C6-C8-C9-F10 178°,1.38
4,C1-P2-C4-O5 -73°; P2-C4-O5-C6 -176°; C4-O5-C6-O7 0°; O5-C6-C8-C9 150°; C6-C8-C9-F10 -69°,1.94
5,C1-P2-C4-O5 -177°; P2-C4-O5-C6 104°; C4-O5-C6-O7 1°; O5-C6-C8-C9 151°; C6-C8-C9-F10 175°,1.95

CC[C@@]1(NCC(F)(F)c2nnc(C(F)(F)F)s2)NC[C@@H](OC)N1

conformer,shape,relative energy (kcal/mol)
1,C1-C2-C3-N4 61°; C2-C3-N4-C5 -179°; C3-N4-C5-C6 -64°; N4-C5-C6-F7 -42°; C5-C6-C9-N10 32°,0.00
2,C1-C2-C3-N4 59°; C2-C3-N4-C5 179°; C3-N4-C5-C6 -155°; N4-C5-C6-F7 -177°; C5-C6-C9-N10 50°,0.10
3,C1-C2-C3-N4 -175°; C2-C3-N4-C5 57°; C3-N4-C5-C6 152°; N4-C5-C6-F7 180°; C5-C6-C9-N10 -35°,1.56
4,C1-C2-C3-N4 -60°; C2-C3-N4-C5 -166°; C3-N4-C5-C6 -149°; N4-C5-C6-F7 61°; C5-C6-C9-N10 28°,2.53
5,C1-C2-C3-N4 -58°; C2-C3-N4-C5 -66°; C3-N4-C5-C6 92°; N4-C5-C6-F7 170°; C5-C6-C9-N10 13°,3.75

CC[C@@]1(NCC(F)(F)c2nnc(C(F)(F)F)s2)NC[C@H](OC)N1

conformer,shape,relative energy (kcal/mol)
1,C1-C2-C3-N4 57°; C2-C3-N4-C5 55°; C3-N4-C5-C6 59°; N4-C5-C6-F7 163°; C5-C6-C9-N10 33°; hydrogen bond N4-H···O21 2.20 Å,0.00
2,C1-C2-C3-N4 68°; C2-C3-N4-C5 -162°; C3-N4-C5-C6 -147°; N4-C5-C6-F7 -178°; C5-C6-C9-N10 -19°,0.41
3,C1-C2-C3-N4 -177°; C2-C3-N4-C5 -165°; C3-N4-C5-C6 107°; N4-C5-C6-F7 176°; C5-C6-C9-N10 82°,2.79
4,C1-C2-C3-N4 -178°; C2-C3-N4-C5 -170°; C3-N4-C5-C6 -151°; N4-C5-C6-F7 -179°; C5-C6-C9-N10 38°,2.89
5,C1-C2-C3-N4 60°; C2-C3-N4-C5 49°; C3-N4-C5-C6 60°; N4-C5-C6-F7 -80°; C5-C6-C9-N10 29°,3.47

C#COC#Cc1nc([C@@H](O)C(C)=O)cc2nnoc12

conformer,shape,relative energy (kcal/mol)
1,N7-C8-C9-O10 161°; C8-C9-O10-H22 125°; C8-C9-C11-C12 58°; hydrogen bond O10-H···O13 1.94 Å,0.00
2,N7-C8-C9-O10 162°; C8-C9-O10-H22 124°; C8-C9-C11-C12 59°; hydrogen bond O10-H···O13 1.93 Å,0.08
3,N7-C8-C9-O10 162°; C8-C9-O10-H22 126°; C8-C9-C11-C12 58°; hydrogen bond O10-H···O13 1.93 Å,0.09
4,N7-C8-C9-O10 160°; C8-C9-O10-H22 125°; C8-C9-C11-C12 58°; hydrogen bond O10-H···O13 1.93 Å,0.09
5,N7-C8-C9-O10 161°; C8-C9-O10-H22 125°; C8-C9-C11-C12 58°; hydrogen bond O10-H···O13 1.93 Å,0.49

CCOC[P@@](CN(C)CC#N)c1nonc1OCC

conformer,shape,relative energy (kcal/mol)
1,C1-C2-O3-C4 -179°; C2-O3-C4-P5 175°; O3-C4-P5-C6 -55°; C4-P5-C6-N7 -80°; P5-C6-N7-C8 -85°,0.00
2,C1-C2-O3-C4 179°; C2-O3-C4-P5 176°; O3-C4-P5-C6 71°; C4-P5-C6-N7 -171°; P5-C6-N7-C8 167°,0.49
3,C1-C2-O3-C4 -180°; C2-O3-C4-P5 -179°; O3-C4-P5-C6 -49°; C4-P5-C6-N7 -73°; P5-C6-N7-C8 -81°,1.69
4,C1-C2-O3-C4 177°; C2-O3-C4-P5 -77°; O3-C4-P5-C6 -179°; C4-P5-C6-N7 -82°; P5-C6-N7-C8 -76°,2.58
5,C1-C2-O3-C4 -177°; C2-O3-C4-P5 79°; O3-C4-P5-C6 75°; C4-P5-C6-N7 173°; P5-C6-N7-C8 -169°,2.69

C=CC#C[C@@]1(C#Cc2ccc3ncnc(C(C)=O)c3c2)CNCS1

conformer,shape,relative energy (kcal/mol)
1,N14-C15-C16-C17 -8°,0.00
2,N14-C15-C16-C17 -15°,0.11
3,N14-C15-C16-C17 -2°,0.12
4,N14-C15-C16-C17 18°,0.12
5,N14-C15-C16-C17 9°,0.14